## Reaction enthalpies from bond strengths (calculated, isolated molecules, 298.15 K, bond dissociation enthalpies in kJ/mol, machine-learned potential, ±3 kJ/mol)

SN1CCOC(Cc2ccccc2)C1 + N → NS + c1ccc(CC2CNCCO2)cc1: ΔH 29 kJ/mol
  broken: S-N in SN1CCOC(Cc2ccccc2)C1 256, N-H in N 449
  formed: S-N in NS 279, N-H in c1ccc(CC2CNCCO2)cc1 397